Bond dissociation enthalpy by substituent (computed, isolated molecules, 298.15 K, machine-learned potential, ±0.5 kcal/mol)

| substituent | molecule | product | bond dissociation enthalpy (kcal/mol) |
| --- | --- | --- | --- |
| 4-methoxyphenyl | COc1ccc(C(Cl)CCc2ccccc2)cc1 | COc1ccc(C(Cl)[CH]Cc2ccccc2)cc1 + [H] | 98.5 |
| H | ClCCCc1ccccc1 | ClC[CH]Cc1ccccc1 + [H] | 98.6 |
| methyl | CC(Cl)CCc1ccccc1 | CC(Cl)[CH]Cc1ccccc1 + [H] | 98.6 |
| propynyl | CC#CC(Cl)CCc1ccccc1 | CC#CC(Cl)[CH]Cc1ccccc1 + [H] | 99.0 |
| fluoromethyl | FCC(Cl)CCc1ccccc1 | FCC(Cl)[CH]Cc1ccccc1 + [H] | 99.5 |
| acetoxy | CC(=O)OC(Cl)CCc1ccccc1 | CC(=O)OC(Cl)[CH]Cc1ccccc1 + [H] | 99.5 |

| substituent | molecule | product | bond dissociation enthalpy (kcal/mol) |
| --- | --- | --- | --- |
| ethynyl | C#CCNC(=O)c1cccc(C(=O)O)c1 | C#C[CH]NC(=O)c1cccc(C(=O)O)c1 + [H] | 82.1 |
| carboxy | O=C(O)CNC(=O)c1cccc(C(=O)O)c1 | O=C(O)[CH]NC(=O)c1cccc(C(=O)O)c1 + [H] | 82.8 |
| carbamoyl | NC(=O)CNC(=O)c1cccc(C(=O)O)c1 | NC(=O)[CH]NC(=O)c1cccc(C(=O)O)c1 + [H] | 84.7 |
| nitro | O=C(O)c1cccc(C(=O)NC[N+](=O)[O-])c1 | O=C(O)c1cccc(C(=O)N[CH][N+](=O)[O-])c1 + [H] | 88.2 |
| methylthio | CSCNC(=O)c1cccc(C(=O)O)c1 | CS[CH]NC(=O)c1cccc(C(=O)O)c1 + [H] | 91.1 |
| acetamido | CC(=O)NCNC(=O)c1cccc(C(=O)O)c1 | CC(=O)N[CH]NC(=O)c1cccc(C(=O)O)c1 + [H] | 91.4 |
| dimethylamino | CN(C)CNC(=O)c1cccc(C(=O)O)c1 | CN(C)[CH]NC(=O)c1cccc(C(=O)O)c1 + [H] | 91.4 |
| aminomethyl | NCCNC(=O)c1cccc(C(=O)O)c1 | NC[CH]NC(=O)c1cccc(C(=O)O)c1 + [H] | 91.7 |
| cyclopropyl | O=C(O)c1cccc(C(=O)NCC2CC2)c1 | O=C(O)c1cccc(C(=O)N[CH]C2CC2)c1 + [H] | 91.8 |
| mercapto | O=C(O)c1cccc(C(=O)NCS)c1 | O=C(O)c1cccc(C(=O)N[CH]S)c1 + [H] | 91.9 |
| hydroxy | O=C(O)c1cccc(C(=O)NCO)c1 | O=C(O)c1cccc(C(=O)N[CH]O)c1 + [H] | 92.6 |
| amino | NCNC(=O)c1cccc(C(=O)O)c1 | N[CH]NC(=O)c1cccc(C(=O)O)c1 + [H] | 93.3 |
| H | CNC(=O)c1cccc(C(=O)O)c1 | [CH2]NC(=O)c1cccc(C(=O)O)c1 + [H] | 93.4 |
| methylsulfonyl | CS(=O)(=O)CNC(=O)c1cccc(C(=O)O)c1 | CS(=O)(=O)[CH]NC(=O)c1cccc(C(=O)O)c1 + [H] | 93.8 |
| tert-butyl | CC(C)(C)CNC(=O)c1cccc(C(=O)O)c1 | CC(C)(C)[CH]NC(=O)c1cccc(C(=O)O)c1 + [H] | 93.8 |
| methoxy | COCNC(=O)c1cccc(C(=O)O)c1 | CO[CH]NC(=O)c1cccc(C(=O)O)c1 + [H] | 94.0 |
| chloro | O=C(O)c1cccc(C(=O)NCCl)c1 | O=C(O)c1cccc(C(=O)N[CH]Cl)c1 + [H] | 94.3 |
| trifluoromethyl | O=C(O)c1cccc(C(=O)NCC(F)(F)F)c1 | O=C(O)c1cccc(C(=O)N[CH]C(F)(F)F)c1 + [H] | 95.1 |
| bromo | O=C(O)c1cccc(C(=O)NCBr)c1 | O=C(O)c1cccc(C(=O)N[CH]Br)c1 + [H] | 96.5 |
| fluoro | O=C(O)c1cccc(C(=O)NCF)c1 | O=C(O)c1cccc(C(=O)N[CH]F)c1 + [H] | 98.5 |

| substituent | molecule | product | bond dissociation enthalpy (kcal/mol) |
| --- | --- | --- | --- |
| vinyl | C=CCOC(=O)CCN | [CH2]C=C + NCCC([O])=O | 74.5 |
| ethynyl | C#CCOC(=O)CCN | C#C[CH2] + NCCC([O])=O | 75.2 |
| formyl | NCCC(=O)OCC=O | NCCC([O])=O + [CH2]C=O | 80.8 |
| methylthio | CSCOC(=O)CCN | [CH2]SC + NCCC([O])=O | 81.1 |
| acetyl | CC(=O)COC(=O)CCN | [CH2]C(C)=O + NCCC([O])=O | 83.1 |
| chloro | NCCC(=O)OCCl | NCCC([O])=O + [CH2]Cl | 87.0 |
| bromo | NCCC(=O)OCBr | NCCC([O])=O + [CH2]Br | 87.5 |
| cyclopropyl | NCCC(=O)OCC1CC1 | NCCC([O])=O + [CH2]C1CC1 | 87.7 |
| carbamoyl | NCCC(=O)OCC(N)=O | NCCC([O])=O + [CH2]C(N)=O | 87.9 |
| trifluoromethyl | NCCC(=O)OCC(F)(F)F | NCCC([O])=O + [CH2]C(F)(F)F | 88.5 |
| amino | NCCC(=O)OCN | NCCC([O])=O + [CH2]N | 88.5 |
| methyl | CCOC(=O)CCN | [CH2]C + NCCC([O])=O | 90.2 |
| methoxy | COCOC(=O)CCN | [CH2]OC + NCCC([O])=O | 90.3 |
| ethyl | CCCOC(=O)CCN | [CH2]CC + NCCC([O])=O | 90.4 |
| isopropyl | CC(C)COC(=O)CCN | [CH2]C(C)C + NCCC([O])=O | 90.8 |
| hydroxymethyl | NCCC(=O)OCCO | NCCC([O])=O + [CH2]CO | 91.0 |
| aminomethyl | NCCOC(=O)CCN | [CH2]CN + NCCC([O])=O | 91.1 |
| benzyl | NCCC(=O)OCCc1ccccc1 | NCCC([O])=O + [CH2]Cc1ccccc1 | 91.2 |
| tert-butyl | CC(C)(C)COC(=O)CCN | [CH2]C(C)(C)C + NCCC([O])=O | 91.4 |
| hydroxy | NCCC(=O)OCO | NCCC([O])=O + [CH2]O | 93.7 |